Conformers, calculated (isolated molecules, atoms numbered as in the SMILES, hydrogens last, ±0.4 kJ/mol)

O=C(/C=C/CF)OCOC(F)(F)F

| conformer | shape | relative energy (kJ/mol) |
| --- | --- | --- |
| 1 | O1-C2-C3-C4 1°; C3-C4-C5-F6 1°; O1-C2-O7-C8 0°; C2-O7-C8-O9 180°; O7-C8-O9-C10 90° | 0.0 |
| 2 | O1-C2-C3-C4 -3°; C3-C4-C5-F6 -1°; O1-C2-O7-C8 3°; C2-O7-C8-O9 82°; O7-C8-O9-C10 -160° | 0.7 |
| 3 | O1-C2-C3-C4 178°; C3-C4-C5-F6 0°; O1-C2-O7-C8 -2°; C2-O7-C8-O9 -178°; O7-C8-O9-C10 85° | 1.9 |
| 4 | O1-C2-C3-C4 -178°; C3-C4-C5-F6 0°; O1-C2-O7-C8 5°; C2-O7-C8-O9 83°; O7-C8-O9-C10 -159° | 3.3 |
| 5 | O1-C2-C3-C4 -1°; C3-C4-C5-F6 130°; O1-C2-O7-C8 0°; C2-O7-C8-O9 179°; O7-C8-O9-C10 89° | 5.3 |

O=C(/C=C\CF)OC[SiH3]

| conformer | shape | relative energy (kJ/mol) |
| --- | --- | --- |
| 1 | O1-C2-C3-C4 0°; C3-C4-C5-F6 -180°; O1-C2-O7-C8 0°; C2-O7-C8-Si9 180° | 0.0 |
| 2 | O1-C2-C3-C4 0°; C3-C4-C5-F6 180°; O1-C2-O7-C8 1°; C2-O7-C8-Si9 86° | 1.1 |
| 3 | O1-C2-C3-C4 179°; C3-C4-C5-F6 -180°; O1-C2-O7-C8 0°; C2-O7-C8-Si9 178° | 6.9 |
| 4 | O1-C2-C3-C4 175°; C3-C4-C5-F6 -178°; O1-C2-O7-C8 -1°; C2-O7-C8-Si9 -87° | 8.7 |

O=C(/C=C/CF)OCc1ccc(F)cc1

| conformer | shape | relative energy (kJ/mol) |
| --- | --- | --- |
| 1 | O1-C2-C3-C4 0°; C3-C4-C5-F6 0°; O1-C2-O7-C8 -2°; C2-O7-C8-C9 -85°; O7-C8-C9-C10 96° | 0.0 |
| 2 | O1-C2-C3-C4 1°; C3-C4-C5-F6 0°; O1-C2-O7-C8 -2°; C2-O7-C8-C9 -83°; O7-C8-C9-C10 101° | 0.1 |
| 3 | O1-C2-C3-C4 -176°; C3-C4-C5-F6 1°; O1-C2-O7-C8 4°; C2-O7-C8-C9 85°; O7-C8-C9-C10 83° | 3.4 |
| 4 | O1-C2-C3-C4 0°; C3-C4-C5-F6 0°; O1-C2-O7-C8 0°; C2-O7-C8-C9 179°; O7-C8-C9-C10 -71° | 3.5 |
| 5 | O1-C2-C3-C4 -180°; C3-C4-C5-F6 1°; O1-C2-O7-C8 0°; C2-O7-C8-C9 179°; O7-C8-C9-C10 87° | 5.8 |

O=C(/C=C\CF)OCc1ccc(F)cc1

| conformer | shape | relative energy (kJ/mol) |
| --- | --- | --- |
| 1 | O1-C2-C3-C4 1°; C3-C4-C5-F6 179°; O1-C2-O7-C8 2°; C2-O7-C8-C9 86°; O7-C8-C9-C10 85° | 0.0 |
| 2 | O1-C2-C3-C4 -1°; C3-C4-C5-F6 -179°; O1-C2-O7-C8 0°; C2-O7-C8-C9 180°; O7-C8-C9-C10 -89° | 3.1 |
| 3 | O1-C2-C3-C4 -1°; C3-C4-C5-F6 -178°; O1-C2-O7-C8 0°; C2-O7-C8-C9 -180°; O7-C8-C9-C10 -107° | 3.3 |
| 4 | O1-C2-C3-C4 -178°; C3-C4-C5-F6 -180°; O1-C2-O7-C8 2°; C2-O7-C8-C9 85°; O7-C8-C9-C10 83° | 6.6 |

O=C(/C=C/CF)OCc1ccncc1

| conformer | shape | relative energy (kJ/mol) |
| --- | --- | --- |
| 1 | O1-C2-C3-C4 0°; C3-C4-C5-F6 0°; O1-C2-O7-C8 1°; C2-O7-C8-C9 86°; O7-C8-C9-C10 84° | 0.0 |
| 2 | O1-C2-C3-C4 0°; C3-C4-C5-F6 0°; O1-C2-O7-C8 0°; C2-O7-C8-C9 179°; O7-C8-C9-C10 121° | 2.5 |
| 3 | O1-C2-C3-C4 0°; C3-C4-C5-F6 0°; O1-C2-O7-C8 0°; C2-O7-C8-C9 -180°; O7-C8-C9-C10 -90° | 3.0 |
| 4 | O1-C2-C3-C4 -174°; C3-C4-C5-F6 2°; O1-C2-O7-C8 3°; C2-O7-C8-C9 87°; O7-C8-C9-C10 87° | 3.5 |
| 5 | O1-C2-C3-C4 180°; C3-C4-C5-F6 0°; O1-C2-O7-C8 0°; C2-O7-C8-C9 180°; O7-C8-C9-C10 90° | 5.5 |

O=C(/C=C/CO)OCB(O)O

| conformer | shape | relative energy (kJ/mol) |
| --- | --- | --- |
| 1 | O1-C2-C3-C4 -2°; C3-C4-C5-O6 -128°; C4-C5-O6-H16 60°; O1-C2-O7-C8 -5°; C2-O7-C8-B9 73°; hydrogen bond O11-H···O1 1.89 Å | 0.0 |
| 2 | O1-C2-C3-C4 0°; C3-C4-C5-O6 3°; C4-C5-O6-H16 64°; O1-C2-O7-C8 0°; C2-O7-C8-B9 51° | 15.7 |
| 3 | O1-C2-C3-C4 0°; C3-C4-C5-O6 -124°; C4-C5-O6-H16 58°; O1-C2-O7-C8 0°; C2-O7-C8-B9 -52° | 17.8 |
| 4 | O1-C2-C3-C4 -180°; C3-C4-C5-O6 1°; C4-C5-O6-H16 -180°; O1-C2-O7-C8 -2°; C2-O7-C8-B9 49° | 19.7 |
| 5 | O1-C2-C3-C4 -177°; C3-C4-C5-O6 -123°; C4-C5-O6-H16 59°; O1-C2-O7-C8 0°; C2-O7-C8-B9 52° | 19.9 |